# Geometry of C#CCC(=O)/C=C(/O)C(=O)OC, C8H8O4, computed (gas phase, Å, at the energy minimum)

20
C8H8O4
C -0.7680 -0.7892 0.5676
C -0.9179 2.5031 -2.0641
O -1.7224 -0.0463 0.6083
H 1.2421 -1.0394 1.3925
C 1.1886 0.7962 0.4390
O -0.3668 1.4706 -1.2325
H -2.0383 -2.4620 0.2502
C -0.3068 -3.1504 1.2343
H 0.7156 -4.4738 2.7641
O 2.4334 1.1076 0.8492
O 1.1465 2.9518 -0.4898
C 0.6302 1.8559 -0.4628
C 0.2396 -3.8493 2.0495
H -0.5662 -2.4693 -0.7278
C 0.6252 -0.3611 0.8171
C -0.9667 -2.2757 0.2706
H -1.7237 2.0291 -2.6103
H -1.2944 3.3127 -1.4458
H -0.1572 2.8838 -2.7398
H 2.6073 2.0058 0.5304

Rotational constants (GHz): 1.683, 0.550, 0.438